Calculated positions (Å) and forces (eV/Å, ±0.009), a distorted molecule. Atoms in the order of the SMILES, hydrogens last

N=C(CC(F)F)OCCO

Energy above the relaxed shape: 1.117 eV

| atom | x (Å) | y (Å) | z (Å) | Fx (eV/Å) | Fy (eV/Å) | Fz (eV/Å) |
| --- | --- | --- | --- | --- | --- | --- |
| N1 | -0.558 | -1.523 | -0.137 | 0.339 | 5.295 | -1.161 |
| C2 | -0.450 | -0.394 | 0.520 | -0.451 | 0.264 | -2.930 |
| C3 | -0.324 | -0.150 | 1.971 | 1.007 | 0.253 | 1.555 |
| C4 | 1.002 | 0.655 | 2.308 | 0.310 | -3.291 | 0.300 |
| F5 | 1.111 | 0.709 | 3.656 | -0.421 | 0.687 | -0.176 |
| F6 | 2.115 | -0.120 | 1.946 | -1.089 | 0.595 | -0.245 |
| O7 | -0.433 | 0.824 | -0.141 | -0.005 | -1.176 | 1.767 |
| C8 | -0.755 | 0.856 | -1.496 | -0.078 | -1.241 | -2.816 |
| C9 | 0.351 | 0.172 | -2.423 | -2.642 | 0.752 | 1.997 |
| O10 | 0.118 | -1.099 | -2.842 | -1.219 | -2.421 | 1.138 |
| H11 | -0.653 | -2.179 | 0.524 | -0.212 | -3.567 | 2.836 |
| H12 | -1.157 | 0.468 | 2.408 | 0.646 | -0.755 | -0.646 |
| H13 | -0.245 | -1.144 | 2.487 | -0.085 | 1.091 | -0.200 |
| H14 | 1.131 | 1.593 | 1.828 | -0.190 | 0.884 | -0.115 |
| H15 | -0.892 | 1.924 | -1.791 | 0.143 | -0.898 | 0.503 |
| H16 | -1.672 | 0.255 | -1.754 | 0.465 | 0.758 | 0.669 |
| H17 | 1.233 | 0.288 | -1.936 | 2.890 | -0.027 | 2.011 |
| H18 | 0.474 | 0.799 | -3.211 | -0.087 | 1.565 | -2.886 |
| H19 | -0.170 | -1.634 | -2.022 | 0.677 | 1.229 | -1.604 |